Mushroom cut from cubic boron nitride, B13H28N13, heated, 1.5 ps at each temperature, calculated

| temperature (K) | bonds left from before heating | pieces | outcome |
| --- | --- | --- | --- |
| 300 | 100% | 1 | holds its shape |
| 700 | 100% | 1 | holds its shape |
| 1100 | 100% | 1 | holds its shape |
| 1600 | 100% | 1 | holds its shape |
| 2200 | 100% | 1 | holds its shape |

---

Snowman cut from gallium nitride, Ga10N10, heated, 1.5 ps at each temperature

temperature (K)  bonds left from before heating  pieces  outcome
300              96%                             1       bends but holds
700              92%                             1       bends but holds
1100             88%                             1       bends but holds
1600             84%                             1       rearranges
2200             72%                             2       loses a piece

Pieces at the end of 2200 K: Ga10N8 and N2 (nitrogen)

Relaxed (Å):
N -2.35 -1.20 0.22
N -0.29 1.10 -1.39
Ga -0.01 -2.43 -3.04
Ga -0.66 -0.41 -0.16
Ga 2.90 0.33 5.08
Ga -0.29 1.81 9.55
N 0.52 -1.72 -1.32
N 2.78 -0.80 3.73
N 1.50 1.81 9.24
N 0.88 -1.02 -4.01
N 0.58 0.29 1.21
N 3.30 1.49 6.28
Ga 1.57 -2.35 -0.01
Ga 3.67 -2.60 3.21
Ga 0.89 0.14 -2.53
Ga 1.72 -0.72 2.27
Ga 2.29 1.58 7.74
Ga 1.14 1.43 -0.12
N 2.27 -2.42 1.57
N 2.33 1.06 -1.55